**Vibrations, computed (gas phase, harmonic)**

**COC(=O)[C@@H]1c2cn(/C=N/O)nc2NC[C@H]1O, C9H12N4O4**

Frequencies (harmonic, cm-1): 36, 44, 71, 83, 109, 123, 149, 152, 176, 198, 259, 284, 325, 339, 348, 358, 360, 378, 387, 436, 444, 534, 558, 605, 611, 652, 699, 728, 760, 817, 847, 863, 873, 917, 941, 946, 989, 1007, 1012, 1024, 1063, 1106, 1134, 1184, 1185, 1203, 1220, 1232, 1241, 1249, 1262, 1311, 1318, 1340, 1359, 1393, 1410, 1430, 1441, 1475, 1479, 1497, 1506, 1508, 1511, 1571, 1647, 1711, 1789, 3038, 3066, 3075, 3106, 3122, 3150, 3182, 3198, 3281, 3599, 3757, 3850
Zero-point energy: 596.0 kJ/mol
Entropy at 298.15 K (vibrations below 60 cm^-1 counted as 60): 530.2 J/(mol K)
Rotational constants (GHz): 0.657, 0.318, 0.236

**COC(=O)[C@@H]1c2cn(/C=N\O)nc2NC[C@@H]1O, C9H12N4O4**

Frequencies (harmonic, cm-1): 33, 51, 65, 91, 117, 142, 152, 176, 189, 217, 250, 285, 296, 346, 361, 381, 399, 408, 436, 533, 546, 554, 567, 570, 611, 618, 713, 728, 757, 792, 842, 865, 884, 902, 911, 924, 942, 1006, 1034, 1052, 1089, 1119, 1158, 1172, 1185, 1214, 1217, 1234, 1251, 1257, 1280, 1297, 1335, 1344, 1370, 1393, 1404, 1431, 1454, 1461, 1481, 1489, 1497, 1508, 1517, 1578, 1655, 1728, 1770, 3011, 3065, 3069, 3077, 3119, 3154, 3185, 3245, 3322, 3607, 3762, 3845
Zero-point energy: 598.7 kJ/mol
Entropy at 298.15 K (vibrations below 60 cm^-1 counted as 60): 521.4 J/(mol K)
Rotational constants (GHz): 0.712, 0.343, 0.251

**COC(=O)[C@@H]1c2cnnc([P@@](C)[C@@H](Cl)P(C)C)c2[C@H]1[N+](=O)[O-], C12H16ClN3O4P2**

Frequencies (harmonic, cm-1): 20, 29, 31, 36, 48, 58, 70, 75, 98, 101, 133, 142, 151, 155, 177, 181, 188, 194, 202, 209, 223, 257, 260, 273, 281, 303, 320, 364, 374, 387, 461, 487, 518, 537, 572, 633, 646, 688, 695, 702, 719, 736, 757, 764, 778, 783, 835, 840, 876, 880, 903, 915, 921, 926, 936, 976, 978, 985, 1022, 1049, 1078, 1104, 1136, 1145, 1184, 1186, 1200, 1217, 1220, 1242, 1271, 1302, 1316, 1317, 1325, 1332, 1358, 1394, 1439, 1462, 1466, 1469, 1473, 1474, 1481, 1482, 1498, 1507, 1595, 1609, 1621, 1801, 3032, 3033, 3036, 3072, 3086, 3102, 3123, 3126, 3128, 3129, 3133, 3140, 3158, 3158, 3190, 3211
Zero-point energy: 732.2 kJ/mol
Entropy at 298.15 K (vibrations below 60 cm^-1 counted as 60): 702.6 J/(mol K)
Rotational constants (GHz): 0.351, 0.152, 0.141

**COC(=O)[C@@H]1c2cnnc([P@](C)[C@@H](Cl)P(C)C)c2[C@@H]1[N+](=O)[O-], C12H16ClN3O4P2**

Frequencies (harmonic, cm-1): 15, 28, 33, 50, 57, 60, 74, 76, 92, 103, 126, 143, 160, 175, 184, 189, 192, 203, 211, 239, 244, 252, 261, 267, 283, 312, 331, 363, 371, 384, 439, 471, 522, 537, 598, 622, 660, 689, 696, 711, 724, 729, 738, 761, 783, 801, 831, 835, 857, 888, 891, 899, 923, 925, 934, 970, 971, 974, 1006, 1053, 1083, 1109, 1112, 1155, 1168, 1187, 1200, 1218, 1230, 1245, 1266, 1302, 1318, 1323, 1327, 1333, 1360, 1398, 1448, 1464, 1466, 1471, 1473, 1480, 1481, 1483, 1497, 1506, 1607, 1616, 1624, 1807, 3028, 3030, 3040, 3061, 3071, 3084, 3115, 3117, 3128, 3138, 3139, 3143, 3158, 3158, 3191, 3215
Zero-point energy: 732.7 kJ/mol
Entropy at 298.15 K (vibrations below 60 cm^-1 counted as 60): 698.3 J/(mol K)
Rotational constants (GHz): 0.495, 0.126, 0.116